Relaxed molecules: calculated positions (Å); atoms in no particular order

H1: at (1.463, 0.051, -1.284)
N2: at (-1.094, 0.539, -0.725)
H3: at (0.385, 1.676, 0.190)
H4: at (-0.067, -1.984, -1.293)
H5: at (-1.019, 0.867, 1.939)
C6: at (0.093, 0.631, 0.273)
H7: at (-0.524, -0.674, 1.661)
C8: at (1.196, -0.258, -0.279)
O9: at (-0.847, 0.848, -1.881)
S10: at (0.786, -2.021, -0.262)
O11: at (-2.174, 0.172, -0.304)
N12: at (-0.259, 0.301, 1.595)
H13: at (2.062, -0.149, 0.370)

Bonds of each atom but hydrogen, with their lengths:
N2: C6 1.554, O9 1.222, O11 1.216
C6: N2 1.554, H3 1.088, C8 1.520, N12 1.407
C8: H1 1.085, C6 1.520, S10 1.810, H13 1.088
O9: N2 1.222
S10: H4 1.339, C8 1.810
O11: N2 1.216
N12: H5 1.008, C6 1.407, H7 1.013

Double bond: N2=O11

SMILES: N[C@@H](CS)[N+](=O)[O-]

Atoms in the order of the SMILES: N12, C6, C8, S10, N2, O11, O9


H1: at (0.489, 1.552, -0.282)
C2: at (0.399, -1.758, -0.670)
H3: at (3.362, -1.621, 0.666)
H4: at (-0.163, -1.488, 0.232)
C5: at (-1.647, -0.751, -1.878)
C6: at (-0.654, 0.365, -1.721)
C7: at (-0.175, -1.060, -1.859)
H8: at (-0.486, 0.971, -2.603)
H9: at (-2.387, 0.758, 0.353)
C10: at (0.088, 2.501, 2.023)
H11: at (2.152, 3.382, 2.341)
H12: at (1.808, -1.597, 1.528)
C13: at (1.185, 2.969, 2.190)
H14: at (-2.216, -1.042, -1.006)
H15: at (-1.985, 2.717, 1.894)
C16: at (2.324, -1.939, 0.627)
C17: at (-0.481, 1.092, -0.443)
H18: at (0.334, -2.847, -0.793)
H19: at (2.285, -3.033, 0.594)
C20: at (-1.411, 1.205, 0.504)
C21: at (-1.237, 1.924, 1.816)
H22: at (0.288, -1.316, -2.802)
H23: at (-1.451, 1.233, 2.635)
O24: at (1.751, -1.374, -0.529)
H25: at (-2.177, -0.839, -2.814)

Bonds of each atom but hydrogen, with their lengths:
C2: H4 1.097, C7 1.493, H18 1.098, O24 1.413
C5: C6 1.502, C7 1.504, H14 1.081, H25 1.079
C6: C5 1.502, C7 1.510, H8 1.083, C17 1.480
C7: C2 1.493, C5 1.504, C6 1.510, H22 1.081
C10: C13 1.204, C21 1.460
C13: C10 1.204, H11 1.062
C16: H3 1.086, H12 1.093, H19 1.095, O24 1.409
C17: H1 1.086, C6 1.480, C20 1.332
C20: H9 1.084, C17 1.332, C21 1.506
C21: C10 1.460, H15 1.093, C20 1.506, H23 1.093
O24: C2 1.413, C16 1.409

Double bond: C17=C20
Triple bond: C10#C13

SMILES: C#CC/C=C/[C@@H]1C[C@@H]1COC

Atoms in the order of the SMILES: C13, C10, C21, C20, C17, C6, C5, C7, C2, O24, C16


H1: at (3.447, -2.332, -0.062)
O2: at (3.969, -1.221, 3.021)
H3: at (-3.031, -0.584, 0.372)
C4: at (-1.312, 2.334, -0.336)
H5: at (1.874, -0.419, 1.752)
C6: at (-0.799, 0.013, -1.094)
H7: at (-2.106, 3.028, -0.056)
H8: at (-3.322, 0.103, -2.051)
O9: at (0.158, -0.120, -0.029)
C10: at (4.119, -1.812, 1.983)
C11: at (-2.887, 1.073, -1.809)
O12: at (1.342, -1.526, -1.329)
O13: at (5.165, -2.626, 1.744)
H14: at (5.708, -2.613, 2.542)
C15: at (3.207, -1.754, 0.819)
H16: at (-1.196, -0.974, -1.329)
C17: at (2.112, -0.995, 0.870)
H18: at (-0.798, 2.744, -1.206)
H19: at (-0.284, 0.392, -1.978)
H20: at (-3.699, 1.750, -1.545)
H21: at (-1.923, 0.308, 1.420)
C22: at (1.190, -0.932, -0.291)
H23: at (-0.602, 2.278, 0.487)
C24: at (-2.609, 0.400, 0.580)
H25: at (-2.401, 1.463, -2.703)
H26: at (-3.424, 1.061, 0.878)
C27: at (-1.900, 0.961, -0.649)

Bonds of each atom but hydrogen, with their lengths:
O2: C10 1.204
C4: H7 1.091, H18 1.091, H23 1.088, C27 1.526
C6: O9 1.438, H16 1.089, H19 1.091, C27 1.520
O9: C6 1.438, C22 1.339
C10: O2 1.204, O13 1.347, C15 1.480
C11: H8 1.090, H20 1.090, H25 1.090, C27 1.527
O12: C22 1.206
O13: C10 1.347, H14 0.965
C15: H1 1.081, C10 1.480, C17 1.333
C17: H5 1.080, C15 1.333, C22 1.484
C22: O9 1.339, O12 1.206, C17 1.484
C24: H3 1.091, H21 1.088, H26 1.091, C27 1.526
C27: C4 1.526, C6 1.520, C11 1.527, C24 1.526

Double bonds: O2=C10, O12=C22, C15=C17

SMILES: CC(C)(C)COC(=O)/C=C/C(=O)O

Atoms in the order of the SMILES: C24, C27, C4, C11, C6, O9, C22, O12, C17, C15, C10, O2, O13


Br1: at (-1.069, 3.358, -0.414)
O2: at (-1.562, -3.151, 0.628)
H3: at (-1.779, -3.624, 1.441)
C4: at (-0.913, -2.035, 0.992)
O5: at (-0.710, -1.756, 2.151)
H6: at (0.392, -1.714, -0.632)
H7: at (1.213, 2.591, 0.202)
H8: at (-0.272, 0.871, -1.836)
C9: at (0.627, 2.450, -0.700)
C10: at (0.420, 0.975, -1.000)
O11: at (1.655, 0.425, -1.416)
H12: at (2.159, 0.266, -0.608)
C13: at (-0.474, -1.219, -0.188)
H14: at (1.096, 2.940, -1.545)
H15: at (-0.993, 0.714, 0.597)
H16: at (-1.267, -1.230, -0.936)
C17: at (-0.110, 0.205, 0.202)
H18: at (0.643, -0.297, 1.906)
O19: at (0.941, 0.230, 1.155)

Bonds of each atom but hydrogen, with their lengths:
Br1: C9 1.945
O2: H3 0.965, C4 1.341
C4: O2 1.341, O5 1.209, C13 1.500
O5: C4 1.209
C9: Br1 1.945, H7 1.085, C10 1.519, H14 1.084
C10: H8 1.090, C9 1.519, O11 1.414, C17 1.523
O11: C10 1.414, H12 0.965
C13: C4 1.500, H6 1.092, H16 1.090, C17 1.521
C17: C10 1.523, C13 1.521, H15 1.093, O19 1.419
O19: C17 1.419, H18 0.965

Double bond: C4=O5

SMILES: O=C(O)C[C@@H](O)[C@H](O)CBr

Atoms in the order of the SMILES: O5, C4, O2, C13, C17, O19, C10, O11, C9, Br1


H1: at (-1.670, 1.652, 1.419)
F2: at (2.423, 0.500, -0.857)
O3: at (-0.038, -3.008, -0.068)
C4: at (-0.002, 0.369, 0.937)
H5: at (0.016, -0.106, 1.917)
H6: at (-1.468, 1.350, -0.322)
Cl7: at (-2.605, -0.392, 0.760)
H8: at (1.516, -0.849, -2.009)
H9: at (0.701, 1.204, 0.972)
C10: at (1.264, -0.084, -1.278)
F11: at (0.577, 0.909, -1.921)
C12: at (0.484, -0.587, -0.124)
C13: at (-1.392, 0.917, 0.670)
C14: at (0.193, -1.874, -0.095)

Bonds of each atom but hydrogen, with their lengths:
F2: C10 1.364
O3: C14 1.158
C4: H5 1.089, H9 1.092, C12 1.509, C13 1.518
Cl7: C13 1.787
C10: F2 1.364, H8 1.088, F11 1.368, C12 1.481
F11: C10 1.368
C12: C4 1.509, C10 1.481, C14 1.320
C13: H1 1.086, C4 1.518, H6 1.085, Cl7 1.787
C14: O3 1.158, C12 1.320

Double bonds: O3=C14, C12=C14

SMILES: O=C=C(CCCl)C(F)F

Atoms in the order of the SMILES: O3, C14, C12, C4, C13, Cl7, C10, F2, F11


C1: at (0.868, -3.086, -3.041)
H2: at (-2.489, -1.010, 0.795)
C3: at (-2.659, 2.202, 0.216)
C4: at (2.340, -1.598, -1.659)
H5: at (-0.747, -1.250, 0.928)
H6: at (-1.451, -0.727, -0.601)
Si7: at (-1.339, 1.158, 1.024)
H8: at (3.187, -1.978, -1.086)
C9: at (0.339, 1.849, 0.473)
H10: at (-0.639, 0.718, 3.352)
C11: at (-1.519, -0.621, 0.483)
C12: at (2.103, -0.031, 0.284)
C13: at (1.484, 1.076, 1.051)
H14: at (1.245, -2.654, -3.959)
C15: at (1.740, -0.428, -0.940)
H16: at (0.397, 2.866, 0.862)
C17: at (-1.447, 1.276, 2.877)
H18: at (-2.398, 0.878, 3.237)
H19: at (0.935, 0.080, -1.459)
O20: at (1.892, 1.309, 2.178)
H21: at (0.918, -3.129, -0.949)
H22: at (-2.552, 3.253, 0.491)
H23: at (2.900, -0.539, 0.815)
C24: at (1.317, -2.681, -1.854)
H25: at (0.121, -3.861, -3.125)
H26: at (2.711, -1.281, -2.636)
H27: at (-1.367, 2.312, 3.209)
H28: at (-2.608, 2.134, -0.873)
H29: at (-3.653, 1.877, 0.523)
H30: at (0.371, 1.891, -0.616)

Bonds of each atom but hydrogen, with their lengths:
C1: H14 1.082, C24 1.332, H25 1.080
C3: Si7 1.867, H22 1.092, H28 1.092, H29 1.090
C4: H8 1.091, C15 1.499, C24 1.502, H26 1.092
Si7: C3 1.867, C9 1.897, C11 1.868, C17 1.860
C9: Si7 1.897, C13 1.498, H16 1.090, H30 1.090
C11: H2 1.091, H5 1.091, H6 1.091, Si7 1.868
C12: C13 1.482, C15 1.337, H23 1.084
C13: C9 1.498, C12 1.482, O20 1.221
C15: C4 1.499, C12 1.337, H19 1.084
C17: Si7 1.860, H10 1.091, H18 1.092, H27 1.091
O20: C13 1.221
C24: C1 1.332, C4 1.502, H21 1.086

Double bonds: C1=C24, C12=C15, C13=O20

SMILES: C=CC/C=C/C(=O)C[Si](C)(C)C

Atoms in the order of the SMILES: C1, C24, C4, C15, C12, C13, O20, C9, Si7, C11, C3, C17